# Reaction enthalpies from bond strengths (computed, isolated molecules, 298.15 K, bond dissociation enthalpies in kcal/mol, from a machine-learned potential, ±0.5 kcal/mol)

CC(C)(C)n1cccc1 + F → Fn1cccc1 + CC(C)C: ΔH 63.7 kcal/mol
  broken: N-C in CC(C)(C)n1cccc1 78.3, F-H in F 136.3
  formed: N-F in Fn1cccc1 54.1, C-H in CC(C)C 96.8

CC(C)n1cccc1 + O → CC(O)n1cccc1 + C: ΔH 4.9 kcal/mol
  broken: C-C in CC(C)n1cccc1 82.6, O-H in O 118.6
  formed: C-O in CC(O)n1cccc1 91.6, C-H in C 104.7